**Computed enthalpies of homolysis of CC(=O)C(C)(C)CCl (isolated molecules, 298.15 K, ±0.5 kcal/mol)**

bond: radicals formed; enthalpy of homolysis (kcal/mol)
C-H: [CH2]C(C)(CCl)C(C)=O + hydrogen atom ([H]); 101.7
C-H: CC(=O)C(C)(C)[CH]Cl + hydrogen atom ([H]); 97.4
C-H: [CH2]C(=O)C(C)(C)CCl + hydrogen atom ([H]); 96.0
C-Cl: [CH2]C(C)(C)C(C)=O + chlorine atom ([Cl]); 84.7
C-C: methyl radical ([CH3]) + CC(C)([C]=O)CCl; 83.6
C-C: C[C](CCl)C(C)=O + methyl radical ([CH3]); 78.8
C-C: acetyl radical (C[C]=O) + C[C](C)CCl; 77.1
C-C: C[C](C)C(C)=O + [CH2]Cl; 76.4